Bonds broken and formed (calculated, isolated molecules, 298.15 K, bond dissociation enthalpies in kJ/mol, ±2 kJ/mol)

O=C(Cc1ccc(C(F)(F)F)cc1)OP(=O)(O)O + hydrogen peroxide (OO) -> O=C(Cc1ccc(C(F)(F)F)cc1)OO + phosphoric acid (O=P(O)(O)O)
Broken: O-P in O=C(Cc1ccc(C(F)(F)F)cc1)OP(=O)(O)O 462.0, O-O in hydrogen peroxide (OO) 209.5
Formed: O-O in O=C(Cc1ccc(C(F)(F)F)cc1)OO 192.6, P-O in phosphoric acid (O=P(O)(O)O) 516.0
ΔH = 671.5 - 708.6 = -37.1 kJ/mol

O=C(Cc1ccncc1)OP(=O)(O)O + hydrogen chloride (Cl) -> Clc1ccncc1 + acetyl phosphate (CC(=O)OP(=O)(O)O)
Broken: C-C in O=C(Cc1ccncc1)OP(=O)(O)O 407.0, Cl-H in hydrogen chloride (Cl) 431.1
Formed: C-Cl in Clc1ccncc1 401.6, C-H in acetyl phosphate (CC(=O)OP(=O)(O)O) 412.0
ΔH = 838.1 - 813.6 = 24.5 kJ/mol

CC#CCC(=O)S + chlorine (ClCl) -> O=C(S)Cl + CC#CCCl
Broken: C-C in CC#CCC(=O)S 288.0, Cl-Cl in chlorine (ClCl) 242.0
Formed: C-Cl in O=C(S)Cl 320.8, C-Cl in CC#CCCl 293.3
ΔH = 530.0 - 614.1 = -84.1 kJ/mol

COCC(=O)S + methane (C) -> COCC(C)=O + hydrogen sulfide (S)
Broken: C-S in COCC(=O)S 312.1, C-H in methane (C) 438.0
Formed: C-C in COCC(C)=O 354.3, S-H in hydrogen sulfide (S) 380.5
ΔH = 750.1 - 734.8 = 15.3 kJ/mol